# Reaction enthalpies from bond strengths, calculated (isolated molecules, 298.15 K, bond dissociation enthalpies in kcal/mol, ±0.7 kcal/mol)

CS(=O)(=O)C(O)C(=O)OCCc1ccccc1 + ClCl (chlorine) -> Cl (hydrogen chloride) + CS(=O)(=O)C(O)C(=O)OCCc1cccc(Cl)c1; broken H-C in CS(=O)(=O)C(O)C(=O)OCCc1ccccc1 112.6, Cl-Cl in ClCl (chlorine) 57.8; formed H-Cl in Cl (hydrogen chloride) 103.0, C-Cl in CS(=O)(=O)C(O)C(=O)OCCc1cccc(Cl)c1 97.0; ΔH 170.4 - 200.0 = -29.6 kcal/mol